# Calculated conformers (isolated molecules, atoms numbered as in the SMILES, hydrogens last, ±0.004 eV)

## C#CC[C@H](CC(F)(F)F)N=O

| conformer | shape | energy above the lowest (eV) |
| --- | --- | --- |
| 1 | C2-C3-C4-C5 -62°; C3-C4-C5-C6 167°; C4-C5-C6-F7 178°; C3-C4-N10-O11 -104° | 0.000 |
| 2 | C2-C3-C4-C5 51°; C3-C4-C5-C6 76°; C4-C5-C6-F7 56°; C3-C4-N10-O11 -10° | 0.002 |
| 3 | C2-C3-C4-C5 -66°; C3-C4-C5-C6 158°; C4-C5-C6-F7 177°; C3-C4-N10-O11 107° | 0.012 |
| 4 | C2-C3-C4-C5 -60°; C3-C4-C5-C6 -55°; C4-C5-C6-F7 71°; C3-C4-N10-O11 -5° | 0.032 |
| 5 | C2-C3-C4-C5 -179°; C3-C4-C5-C6 166°; C4-C5-C6-F7 179°; C3-C4-N10-O11 -112° | 0.041 |

## C#CC[C@H](CC)N=O

| conformer | shape | energy above the lowest (eV) |
| --- | --- | --- |
| 1 | C2-C3-C4-C5 -60°; C3-C4-C5-C6 -55°; C3-C4-N7-O8 4° | 0.000 |
| 2 | C2-C3-C4-C5 -66°; C3-C4-C5-C6 175°; C3-C4-N7-O8 -127° | 0.000 |
| 3 | C2-C3-C4-C5 -177°; C3-C4-C5-C6 178°; C3-C4-N7-O8 -126° | 0.015 |
| 4 | C2-C3-C4-C5 -57°; C3-C4-C5-C6 -52°; C3-C4-N7-O8 -121° | 0.041 |
| 5 | C2-C3-C4-C5 -179°; C3-C4-C5-C6 68°; C3-C4-N7-O8 -132° | 0.042 |

## C#CC[C@H](CC1CC1)N=O

| conformer | shape | energy above the lowest (eV) |
| --- | --- | --- |
| 1 | C2-C3-C4-C5 -65°; C3-C4-C5-C6 175°; C4-C5-C6-C7 156°; C3-C4-N9-O10 -123° | 0.000 |
| 2 | C2-C3-C4-C5 -177°; C3-C4-C5-C6 177°; C4-C5-C6-C7 88°; C3-C4-N9-O10 -123° | 0.015 |
| 3 | C2-C3-C4-C5 -63°; C3-C4-C5-C6 -56°; C4-C5-C6-C7 89°; C3-C4-N9-O10 -130° | 0.016 |
| 4 | C2-C3-C4-C5 -177°; C3-C4-C5-C6 177°; C4-C5-C6-C7 -151°; C3-C4-N9-O10 -126° | 0.017 |
| 5 | C2-C3-C4-C5 -179°; C3-C4-C5-C6 63°; C4-C5-C6-C7 -92°; C3-C4-N9-O10 -135° | 0.030 |

## C#CC[C@H](CC1CCC1)N=O

| conformer | shape | energy above the lowest (eV) |
| --- | --- | --- |
| 1 | C2-C3-C4-C5 -66°; C3-C4-C5-C6 172°; C4-C5-C6-C7 -67°; C3-C4-N10-O11 -132° | 0.000 |
| 2 | C2-C3-C4-C5 -57°; C3-C4-C5-C6 -52°; C4-C5-C6-C7 -67°; C3-C4-N10-O11 1° | 0.007 |
| 3 | C2-C3-C4-C5 -62°; C3-C4-C5-C6 -58°; C4-C5-C6-C7 -175°; C3-C4-N10-O11 5° | 0.015 |
| 4 | C2-C3-C4-C5 -177°; C3-C4-C5-C6 175°; C4-C5-C6-C7 -64°; C3-C4-N10-O11 -128° | 0.017 |
| 5 | C2-C3-C4-C5 -66°; C3-C4-C5-C6 172°; C4-C5-C6-C7 72°; C3-C4-N10-O11 -122° | 0.017 |